## Computed geometry and vibrations of Cc1ncnc(CC[C@H]2CC[C@H]3CCC[C@@H]23)n1, C14H21N3 (isolated molecules, Å, at the energy minimum)

Frequencies (harmonic, cm-1): 23, 25, 30, 40, 82, 126, 146, 174, 182, 196, 267, 309, 328, 366, 385, 436, 448, 464, 530, 566, 573, 590, 609, 663, 682, 771, 785, 787, 821, 868, 883, 910, 914, 920, 936, 944, 968, 971, 997, 1008, 1010, 1017, 1028, 1034, 1052, 1067, 1074, 1092, 1105, 1122, 1146, 1172, 1200, 1209, 1218, 1226, 1240, 1260, 1281, 1298, 1302, 1311, 1312, 1325, 1332, 1334, 1342, 1349, 1351, 1358, 1371, 1385, 1396, 1413, 1444, 1467, 1482, 1486, 1489, 1491, 1493, 1497, 1500, 1506, 1515, 1587, 1609, 2993, 3019, 3022, 3030, 3036, 3037, 3040, 3049, 3054, 3064, 3068, 3086, 3087, 3094, 3095, 3100, 3103, 3127, 3130, 3170, 3184
Zero-point energy: 9.150 eV
Entropy at 298.15 K (vibrations below 60 cm^-1 counted as 60): 524.2 J/(mol K)
Rotational constants (GHz): 1.012, 0.246, 0.223

38
Cc1ncnc(CC[C@H]2CC[C@H]3CCC[C@@H]23)n1 C14H21N3
C 0.41 -0.11 -2.45
H -1.93 1.15 1.04
H 1.79 1.37 0.27
H -1.36 0.90 -1.77
H -0.79 0.77 3.06
H 1.66 -4.20 -0.15
H 1.86 -0.39 0.08
H -1.68 3.52 2.53
H -0.37 4.60 2.04
C -0.87 1.42 0.96
C 1.05 0.29 2.01
C -0.11 -1.50 -2.28
C -0.30 0.87 -1.50
C 0.14 -3.61 -1.52
H 0.79 -0.75 2.23
H -2.78 -3.23 -2.83
C 1.27 0.43 0.50
N -1.09 -3.96 -1.91
C -0.13 1.22 2.32
C 0.99 -4.66 -0.88
H 1.48 -0.11 -2.27
H 0.37 -5.41 -0.41
H 0.10 1.86 -1.67
C -0.70 3.56 2.05
C -1.78 -2.98 -2.50
C -0.16 0.49 -0.04
H 0.26 2.74 3.86
C 0.27 2.63 2.77
H 1.60 -5.15 -1.64
H 0.23 0.20 -3.48
N -1.36 -1.74 -2.71
H -1.59 3.29 0.05
H -0.58 -0.52 0.10
H 1.94 0.54 2.60
C -0.77 2.92 0.66
H 0.16 3.14 0.13
H 1.29 2.84 2.43
N 0.68 -2.40 -1.69